## Bonds broken and formed, computed (gas phase, 298.15 K, bond dissociation enthalpies in kJ/mol, ±1.7 kJ/mol)

BrC1C2CC12 + hydrogen, [H][H] -> C1C2CC12 + hydrogen bromide, Br: ΔH -46.5 kJ/mol
  broken: C-Br in BrC1C2CC12 303.8, H-H in hydrogen, [H][H] 435.4
  formed: C-H in C1C2CC12 421.0, Br-H in hydrogen bromide, Br 364.7